**Enthalpies of isomers of C7H14F3N5, computed (isolated molecules, 298.15 K, machine-learned potential, ±1 kJ/mol)**

isomer,ΔH relative to the lowest isomer listed (kJ/mol)
C[C@@H]1CN[C@H]2NCN(C(F)(F)F)[C@@]21NN,76.2
C[C@@H]1CN[C@H]2NCN(C(F)(F)F)[C@]21NN,0.9
C[C@@H]1CN[C@@H]2NCN(C(F)(F)F)[C@]21NN,75.3
C[C@@H]1CN[C@@H]2NCN(C(F)(F)F)[C@@]21NN,0.0